# Computed geometry (gas phase, Å, at the energy minimum)

## C=C[C@@H](COC)C[C@@H](C=C)C1CCC1, C13H22O

36
C=C[C@@H](COC)C[C@@H](C=C)C1CCC1
C -2.918 1.453 -0.228
C -2.301 0.273 -0.239
C -1.404 -0.217 0.859
C -1.931 -1.519 1.444
O -1.917 -2.517 0.447
C -2.433 -3.734 0.929
C 0.036 -0.397 0.365
C 0.729 0.901 -0.032
C 1.043 1.825 1.112
C 1.006 1.534 2.413
C 2.011 0.610 -0.802
C 2.761 1.779 -1.481
C 3.080 0.828 -2.655
C 1.907 -0.062 -2.190
H -2.798 2.139 0.601
H -3.558 1.764 -1.042
H -2.433 -0.399 -1.080
H -1.418 0.520 1.665
H -2.954 -1.379 1.816
H -1.302 -1.829 2.290
H -1.837 -4.113 1.766
H -3.469 -3.619 1.262
H -2.397 -4.450 0.113
H 0.021 -1.067 -0.497
H 0.624 -0.907 1.135
H 0.068 1.444 -0.718
H 1.373 2.817 0.820
H 1.293 2.267 3.153
H 0.691 0.566 2.779
H 2.701 0.050 -0.164
H 3.590 2.240 -0.949
H 2.056 2.554 -1.787
H 3.045 1.234 -3.664
H 4.036 0.328 -2.506
H 0.976 0.225 -2.681
H 2.025 -1.142 -2.252

Rotational constants (GHz): 0.895, 0.363, 0.328

## C=C[C@@H](COC)C[C@H](C=C)C1CCC1, C13H22O

36
C=C[C@@H](COC)C[C@H](C=C)C1CCC1
C -4.227 -0.706 -0.362
C -2.953 -0.987 -0.636
C -1.793 -0.563 0.215
C -0.994 -1.775 0.672
O -0.321 -2.334 -0.437
C 0.401 -3.485 -0.071
C -0.921 0.440 -0.549
C 0.323 0.919 0.203
C -0.061 1.620 1.470
C 0.358 1.284 2.690
C 1.147 1.846 -0.693
C 1.882 1.095 -1.836
C 3.168 1.112 -0.981
C 2.532 2.216 -0.108
H -4.499 -0.140 0.520
H -5.028 -1.031 -1.010
H -2.706 -1.554 -1.527
H -2.181 -0.085 1.119
H -0.267 -1.487 1.441
H -1.668 -2.518 1.114
H -0.266 -4.267 0.305
H 1.141 -3.256 0.703
H 0.913 -3.847 -0.958
H -0.616 -0.012 -1.494
H -1.537 1.309 -0.796
H 0.948 0.056 0.456
H -0.729 2.469 1.356
H 0.051 1.837 3.567
H 1.025 0.444 2.841
H 0.524 2.688 -1.003
H 1.979 1.712 -2.727
H 1.484 0.122 -2.120
H 4.100 1.352 -1.487
H 3.302 0.182 -0.429
H 2.640 2.135 0.972
H 2.848 3.210 -0.420

Rotational constants (GHz): 0.837, 0.422, 0.372

## C=C[C@@H](COC)C[C@@H](C=C)OC, C10H18O2

30
C=C[C@@H](COC)C[C@@H](C=C)OC
C 3.810 0.845 0.128
C 2.608 0.701 0.683
C 1.442 0.039 0.010
C 0.932 -1.129 0.840
O 0.347 -0.635 2.027
C -0.114 -1.681 2.848
C 0.344 1.074 -0.257
C -0.944 0.489 -0.810
C -1.930 1.571 -1.134
C -3.109 1.707 -0.532
O -0.599 -0.260 -1.969
C -1.663 -1.063 -2.432
H 4.015 0.474 -0.868
H 4.618 1.338 0.650
H 2.425 1.084 1.681
H 1.773 -0.373 -0.945
H 1.763 -1.802 1.084
H 0.193 -1.706 0.270
H -0.870 -2.283 2.333
H -0.555 -1.233 3.733
H 0.708 -2.340 3.147
H 0.728 1.812 -0.964
H 0.104 1.600 0.668
H -1.392 -0.183 -0.066
H -1.619 2.273 -1.900
H -3.779 2.520 -0.775
H -3.429 1.008 0.231
H -1.296 -1.612 -3.294
H -1.982 -1.772 -1.661
H -2.526 -0.461 -2.727

Rotational constants (GHz): 1.038, 0.569, 0.483

## C=C[C@@H](COC)C[C@H](C=C)OC, C10H18O2

30
C=C[C@@H](COC)C[C@H](C=C)OC
C -0.771 2.496 -1.000
C 0.240 1.652 -0.800
C 0.169 0.178 -1.067
C 1.240 -0.245 -2.060
O 2.513 -0.017 -1.496
C 3.544 -0.358 -2.390
C 0.292 -0.634 0.226
C -0.854 -0.389 1.191
C -0.683 -1.182 2.452
C -0.559 -0.640 3.662
O -2.048 -0.762 0.513
C -3.211 -0.324 1.181
H -0.673 3.552 -0.795
H -1.725 2.146 -1.375
H 1.185 2.023 -0.419
H -0.799 -0.047 -1.519
H 1.136 0.327 -2.990
H 1.126 -1.310 -2.301
H 4.488 -0.180 -1.884
H 3.484 -1.413 -2.678
H 3.499 0.253 -3.297
H 1.233 -0.395 0.724
H 0.314 -1.699 -0.019
H -0.904 0.678 1.442
H -0.660 -2.261 2.329
H -0.587 0.433 3.797
H -0.417 -1.248 4.544
H -3.217 0.766 1.279
H -3.298 -0.765 2.176
H -4.059 -0.634 0.576

Rotational constants (GHz): 1.316, 0.484, 0.417

## C=C[C@@H](COC)C[C@H](C=C)c1ccc(Cl)cc1, C15H19ClO

36
C=C[C@@H](COC)C[C@H](C=C)c1ccc(Cl)cc1
C -2.669 -1.045 -1.433
C -2.224 -1.077 -0.178
C -1.316 -0.052 0.433
C -2.068 0.688 1.529
O -1.226 1.669 2.090
C -1.887 2.407 3.091
C -0.046 -0.692 0.999
C 0.821 -1.366 -0.064
C 2.035 -2.052 0.505
C 2.424 -2.041 1.780
C 1.245 -0.384 -1.139
C 0.844 -0.550 -2.462
C 1.213 0.362 -3.447
C 1.990 1.455 -3.095
Cl 2.447 2.605 -4.308
C 2.411 1.641 -1.783
C 2.038 0.718 -0.816
H -2.376 -0.252 -2.109
H -3.332 -1.808 -1.815
H -2.531 -1.891 0.474
H -1.041 0.678 -0.332
H -2.391 -0.018 2.308
H -2.967 1.157 1.111
H -2.753 2.937 2.684
H -2.226 1.755 3.902
H -1.178 3.129 3.485
H 0.527 0.079 1.514
H -0.331 -1.436 1.750
H 0.218 -2.133 -0.562
H 2.639 -2.586 -0.221
H 1.869 -1.520 2.547
H 3.319 -2.562 2.086
H 0.228 -1.399 -2.728
H 0.900 0.231 -4.472
H 3.020 2.497 -1.531
H 2.372 0.857 0.204

Rotational constants (GHz): 0.502, 0.231, 0.214

## C=C[C@@H](Cc1ccccc1)C[C@@H](C=C)C(F)(F)F, C15H17F3

35
C=C[C@@H](Cc1ccccc1)C[C@@H](C=C)C(F)(F)F
C -1.718 0.809 3.323
C -0.704 0.197 2.711
C -0.527 0.026 1.228
C -1.760 0.456 0.422
C -1.671 0.029 -1.018
C -1.303 0.922 -2.022
C -1.165 0.498 -3.341
C -1.399 -0.831 -3.673
C -1.778 -1.730 -2.682
C -1.912 -1.302 -1.367
C 0.717 0.794 0.751
C 2.037 0.165 1.192
C 2.400 -1.118 0.487
C 1.813 -1.594 -0.609
C 3.166 1.165 1.025
F 3.299 1.572 -0.241
F 4.344 0.649 1.402
F 2.968 2.260 1.772
H -2.548 1.238 2.778
H -1.741 0.895 4.399
H 0.090 -0.209 3.329
H -0.362 -1.038 1.034
H -2.648 0.010 0.874
H -1.876 1.541 0.482
H -1.120 1.959 -1.770
H -0.874 1.205 -4.105
H -1.291 -1.163 -4.696
H -1.971 -2.764 -2.933
H -2.208 -2.007 -0.599
H 0.711 0.865 -0.337
H 0.655 1.813 1.137
H 2.015 -0.028 2.268
H 3.224 -1.669 0.924
H 2.153 -2.519 -1.050
H 0.986 -1.095 -1.097

Rotational constants (GHz): 0.563, 0.271, 0.221